## Computed conformers (gas phase, atoms numbered as in the SMILES, hydrogens last, ±0.1 kcal/mol)

### C=C[C@@H](OC(C)=O)B(O)O

conformer: shape | energy above the lowest (kcal/mol)
- 1: C1-C2-C3-O4 135°; C2-C3-O4-C5 80°; C3-O4-C5-C6 177°; C2-C3-B8-O9 20°; C3-B8-O9-H18 -8° | 0.00
- 2: C1-C2-C3-O4 136°; C2-C3-O4-C5 80°; C3-O4-C5-C6 180°; C2-C3-B8-O9 20°; C3-B8-O9-H18 -9° | 0.05
- 3: C1-C2-C3-O4 127°; C2-C3-O4-C5 167°; C3-O4-C5-C6 179°; C2-C3-B8-O9 -69°; C3-B8-O9-H18 178° | 0.78
- 4: C1-C2-C3-O4 132°; C2-C3-O4-C5 -178°; C3-O4-C5-C6 175°; C2-C3-B8-O9 -84°; C3-B8-O9-H18 -6° | 1.26
- 5: C1-C2-C3-O4 133°; C2-C3-O4-C5 74°; C3-O4-C5-C6 -177°; C2-C3-B8-O9 23°; C3-B8-O9-H18 -8° | 2.49

### NC[N@@]1C[C@@H]1B(O)O

- 1: H9-N1-C2-N3 61°; N1-C2-N3-C4 -155°; C4-C5-B6-O7 120°; C5-B6-O7-H16 -179°; C5-B6-O8-H17 -5°; hydrogen bond O8-H···N3 2.22 Å | 0.00
- 2: H9-N1-C2-N3 62°; N1-C2-N3-C4 -154°; C4-C5-B6-O7 -61°; C5-B6-O7-H16 -5°; C5-B6-O8-H17 0°; hydrogen bond O7-H···N3 2.21 Å | 2.34
- 3: H9-N1-C2-N3 -169°; N1-C2-N3-C4 -154°; C4-C5-B6-O7 119°; C5-B6-O7-H16 -179°; C5-B6-O8-H17 -6°; hydrogen bond O8-H···N3 2.21 Å | 2.95
- 4: H9-N1-C2-N3 62°; N1-C2-N3-C4 -153°; C4-C5-B6-O7 158°; C5-B6-O7-H16 -179°; C5-B6-O8-H17 -177° | 6.92

### C=CCCCCN[N+](=O)[O-]

- 1: C1-C2-C3-C4 120°; C2-C3-C4-C5 -66°; C3-C4-C5-C6 177°; C4-C5-C6-N7 60°; C5-C6-N7-N8 64° | 0.00
- 2: C1-C2-C3-C4 120°; C2-C3-C4-C5 -64°; C3-C4-C5-C6 -178°; C4-C5-C6-N7 -178°; C5-C6-N7-N8 66° | 0.03
- 3: C1-C2-C3-C4 119°; C2-C3-C4-C5 178°; C3-C4-C5-C6 -179°; C4-C5-C6-N7 -180°; C5-C6-N7-N8 66° | 0.09
- 4: C1-C2-C3-C4 129°; C2-C3-C4-C5 -57°; C3-C4-C5-C6 -68°; C4-C5-C6-N7 72°; C5-C6-N7-N8 165° | 0.38
- 5: C1-C2-C3-C4 112°; C2-C3-C4-C5 63°; C3-C4-C5-C6 178°; C4-C5-C6-N7 180°; C5-C6-N7-N8 66° | 0.56